Calculated positions (Å), relaxed molecules. Atoms in the order of the SMILES, hydrogens last

# NCCC[C@@H](Br)c1ccco1

Aromatic bonds: C7:C8, C7:O11, C8:C9, C9:C10, C10:O11

23
NCCC[C@@H](Br)c1ccco1
N 1.39 0.89 -1.63
C 0.06 1.08 -2.22
C -1.02 0.47 -1.35
C -1.27 1.17 -0.02
C -0.15 0.99 1.00
Br -0.65 1.97 2.65
C 0.13 -0.42 1.33
C 1.29 -1.12 1.41
C 0.92 -2.46 1.74
C -0.43 -2.47 1.82
O -0.93 -1.23 1.57
H 2.10 1.29 -2.23
H 1.59 -0.10 -1.56
H -0.02 0.65 -3.23
H -0.11 2.15 -2.31
H -0.79 -0.59 -1.17
H -1.96 0.48 -1.92
H -2.19 0.79 0.42
H -1.42 2.24 -0.18
H 0.76 1.46 0.67
H 2.28 -0.72 1.27
H 1.57 -3.31 1.89
H -1.15 -3.23 2.04

# FC(F)(F)On1cccc1

Aromatic bonds: N6:C7, N6:C10, C7:C8, C8:C9, C9:C10

14
FC(F)(F)On1cccc1
F -2.11 -0.33 -1.44
C -1.22 0.59 -1.82
F -1.82 1.51 -2.54
F -0.30 -0.02 -2.55
O -0.68 1.25 -0.74
N -0.01 0.37 0.09
C -0.57 -0.18 1.21
C 0.45 -0.82 1.87
C 1.65 -0.61 1.13
C 1.34 0.15 0.03
H -1.62 -0.07 1.41
H 0.34 -1.39 2.78
H 2.63 -0.99 1.37
H 1.93 0.54 -0.78

# C[C@@H](Br)N=O

Double bond: N4=O5

9
C[C@@H](Br)N=O
C 0.26 -0.34 0.96
C -0.27 -0.09 -0.43
Br -2.20 0.08 -0.42
N 0.21 1.24 -0.90
O 0.80 1.18 -1.95
H 0.00 0.48 1.62
H 1.35 -0.43 0.92
H -0.14 -1.27 1.36
H -0.01 -0.85 -1.16

# C=C[C@@H](S/C=C/COC)c1ccco1

Double bonds: C1=C2, C5=C6
Aromatic bonds: C10:C11, C10:O14, C11:C12, C12:C13, C13:O14

28
C=C[C@@H](S/C=C/COC)c1ccco1
C 0.62 2.43 1.01
C 0.14 1.28 1.49
C -1.03 0.57 0.90
S -0.50 -1.00 0.09
C 0.51 -0.36 -1.18
C 0.68 -0.96 -2.36
C 1.64 -0.45 -3.39
O 2.70 -1.35 -3.65
C 3.61 -1.43 -2.56
C -2.06 0.22 1.91
C -3.40 0.45 1.98
C -3.84 -0.15 3.21
C -2.73 -0.69 3.78
O -1.64 -0.47 3.00
H 1.47 2.92 1.46
H 0.15 2.93 0.16
H 0.62 0.80 2.33
H -1.51 1.19 0.13
H 1.06 0.55 -0.93
H 0.14 -1.87 -2.60
H 2.04 0.52 -3.08
H 1.14 -0.33 -4.35
H 4.03 -0.45 -2.34
H 3.13 -1.82 -1.66
H 4.40 -2.11 -2.87
H -3.99 0.97 1.25
H -4.83 -0.17 3.60
H -2.56 -1.24 4.68

# CC#C[C@@H]1NC(=O)[C@H]1CCl

Double bond: C6=O7
Triple bond: C2#C3

18
CC#C[C@@H]1NC(=O)[C@H]1CCl
C 2.63 2.45 -0.79
C 1.47 1.67 -0.37
C 0.51 1.02 -0.02
C -0.64 0.23 0.40
N -0.58 -0.27 1.78
C -0.54 -1.60 1.44
O -0.46 -2.61 2.08
C -0.66 -1.25 -0.06
C -1.93 -1.74 -0.70
Cl -2.14 -1.03 -2.32
H 3.13 2.89 0.07
H 3.34 1.82 -1.32
H 2.32 3.25 -1.46
H -1.56 0.76 0.18
H -0.39 0.20 2.65
H 0.22 -1.54 -0.64
H -1.93 -2.82 -0.81
H -2.81 -1.45 -0.11

# N#CCCC#CCl

Triple bonds: N1#C2, C5#C6

11
N#CCCC#CCl
N 0.86 -0.45 -3.25
C 0.76 -0.50 -2.10
C 0.61 -0.54 -0.65
C -0.44 0.47 -0.18
C -0.59 0.44 1.28
C -0.69 0.39 2.48
Cl -0.84 0.33 4.10
H 1.57 -0.32 -0.19
H 0.32 -1.55 -0.35
H -1.40 0.25 -0.65
H -0.15 1.47 -0.49

# C=C(CO/C=C\[N+](=O)[O-])N(C)C

Double bonds: C1=C2, C5=C6, N7=O8

24
C=C(CO/C=C\[N+](=O)[O-])N(C)C
C -0.36 -1.23 2.19
C 0.04 -0.95 0.93
C 1.40 -0.34 0.74
O 1.38 0.83 -0.10
C 0.63 1.83 0.35
C 0.40 2.99 -0.28
N 0.91 3.33 -1.58
O 0.66 4.47 -1.97
O 1.53 2.49 -2.22
N -0.72 -1.14 -0.21
C -2.00 -1.79 -0.02
C -0.04 -1.51 -1.44
H 0.26 -0.94 3.02
H -1.29 -1.74 2.41
H 1.82 -0.09 1.71
H 2.07 -1.02 0.23
H 0.17 1.69 1.33
H -0.19 3.77 0.17
H -2.59 -1.25 0.71
H -2.54 -1.78 -0.97
H -1.89 -2.83 0.31
H 0.78 -0.83 -1.64
H 0.33 -2.54 -1.41
H -0.75 -1.42 -2.26

# CC(C)/C=C/[C@@H](C=O)Oc1ccccc1

Double bonds: C4=C5, C7=O8
Aromatic bonds: C10:C11, C10:C15, C11:C12, C12:C13, C13:C14, C14:C15

31
CC(C)/C=C/[C@@H](C=O)Oc1ccccc1
C -1.56 -1.67 2.07
C -1.31 -2.24 0.67
C -2.64 -2.60 0.00
C -0.56 -1.25 -0.16
C 0.66 -1.46 -0.67
C 1.40 -0.47 -1.51
C 1.49 -1.02 -2.92
O 2.27 -1.89 -3.24
O 0.75 0.78 -1.63
C 0.88 1.68 -0.62
C 1.50 1.42 0.60
C 1.58 2.43 1.56
C 1.05 3.68 1.31
C 0.42 3.93 0.09
C 0.34 2.94 -0.87
H -0.63 -1.44 2.57
H -2.15 -0.75 2.00
H -2.12 -2.38 2.68
H -0.71 -3.15 0.76
H -3.25 -1.71 -0.13
H -3.20 -3.31 0.61
H -2.47 -3.05 -0.98
H -1.04 -0.30 -0.34
H 1.17 -2.41 -0.51
H 2.43 -0.34 -1.14
H 0.76 -0.59 -3.63
H 1.90 0.44 0.82
H 2.06 2.22 2.50
H 1.11 4.46 2.06
H 0.00 4.91 -0.11
H -0.14 3.12 -1.82